# Calculated electron affinities of radicals (isolated molecules, 298.15 K, ±1.8 kJ/mol)

radical: anion | electron affinity (kJ/mol)
- CP(C)C=C[NH]: CP(C)C=C[NH-] | 163.9